**Computed electron affinities of radicals (gas phase, 298.15 K, from a machine-learned potential, ±0.6 kcal/mol)**

| radical | anion | electron affinity (kcal/mol) |
| --- | --- | --- |
| CCC1CC[N]CC1 | CCC1CC[N-]CC1 | 18.7 |
| Nc1ccc(C(O)[C](O)C=O)cc1 | Nc1ccc(C(O)[C-](O)C=O)cc1 | 41.2 |
| [NH]c1ccc(C(O)C(O)C=O)cc1 | [NH-]c1ccc(C(O)C(O)C=O)cc1 | 45.8 |
| Nc1ccc(C(O)C([O])C=O)cc1 | Nc1ccc(C(O)C([O-])C=O)cc1 | 69.0 |
| Nc1ccc(C([O])C(O)C=O)cc1 | Nc1ccc(C([O-])C(O)C=O)cc1 | 71.5 |